Computed conformers (isolated molecules, atoms numbered as in the SMILES, hydrogens last, machine-learned potential, ±0.4 kJ/mol)

CN(C)c1ccccc1O[C@@H]1CCCCN1CCO:

conformer  shape                                                                                                                                                                                  ΔE (kJ/mol)
1          C1-N2-C4-C5 112°; C8-C9-O10-C11 19°; C9-O10-C11-C12 -90°; C15-N16-C17-C18 -58°; N16-C17-C18-O19 -81°; O10 on C11 axial; C17 on N16 equatorial                                          0.0
2          C1-N2-C4-C5 12°; C8-C9-O10-C11 -50°; C9-O10-C11-C12 -63°; C15-N16-C17-C18 161°; N16-C17-C18-O19 -51°; O10 on C11 axial; C17 on N16 equatorial; hydrogen bond O19-H···N16 2.19 Å        6.3
3          C1-N2-C4-C5 120°; C8-C9-O10-C11 62°; C9-O10-C11-C12 -154°; C15-N16-C17-C18 86°; N16-C17-C18-O19 73°; O10 on C11 axial; C17 on N16 equatorial                                           19.3
4          C1-N2-C4-C5 -120°; C8-C9-O10-C11 -66°; C9-O10-C11-C12 -77°; C15-N16-C17-C18 -65°; N16-C17-C18-O19 170°; O10 on C11 axial; C17 on N16 equatorial                                        19.5
5          C1-N2-C4-C5 -112°; C8-C9-O10-C11 -5°; C9-O10-C11-C12 -80°; C15-N16-C17-C18 -86°; N16-C17-C18-O19 -57°; O10 on C11 equatorial; C17 on N16 equatorial; hydrogen bond O19-H···N16 2.25 Å  26.5

CN(C)c1ccccc1OCc1cccc2ccccc12:

conformer  shape                                                                           ΔE (kJ/mol)
1          C1-N2-C4-C5 120°; C8-C9-O10-C11 80°; C9-O10-C11-C12 70°; O10-C11-C12-C13 -104°  0.0
2          C1-N2-C4-C5 115°; C8-C9-O10-C11 83°; C9-O10-C11-C12 178°; O10-C11-C12-C13 104°  2.9
3          C1-N2-C4-C5 119°; C8-C9-O10-C11 14°; C9-O10-C11-C12 167°; O10-C11-C12-C13 116°  3.5
4          C1-N2-C4-C5 120°; C8-C9-O10-C11 109°; C9-O10-C11-C12 173°; O10-C11-C12-C13 2°   6.2

CN(C)c1ccccc1S(=O)(=O)N[C@@H]1CCCSC1:

conformer  shape                                                                                                  ΔE (kJ/mol)
1          C1-N2-C4-C5 31°; C8-C9-S10-O11 120°; C9-S10-N13-C14 89°; S10-N13-C14-C15 -65°; N13 on C14 axial        0.0
2          C1-N2-C4-C5 -91°; C8-C9-S10-O11 125°; C9-S10-N13-C14 -111°; S10-N13-C14-C15 -81°; N13 on C14 axial     12.3
3          C1-N2-C4-C5 34°; C8-C9-S10-O11 -7°; C9-S10-N13-C14 -108°; S10-N13-C14-C15 -89°; N13 on C14 equatorial  13.0
4          C1-N2-C4-C5 27°; C8-C9-S10-O11 148°; C9-S10-N13-C14 -59°; S10-N13-C14-C15 -80°; N13 on C14 equatorial  22.7
5          C1-N2-C4-C5 -94°; C8-C9-S10-O11 -11°; C9-S10-N13-C14 65°; S10-N13-C14-C15 -151°                        27.3

CN(C)c1cccnc1OCc1cccnn1:

conformer  shape                                                                           ΔE (kJ/mol)
1          C1-N2-C4-C5 -122°; N8-C9-O10-C11 -1°; C9-O10-C11-C12 -78°; O10-C11-C12-C13 -6°  0.0
2          C1-N2-C4-C5 120°; N8-C9-O10-C11 2°; C9-O10-C11-C12 175°; O10-C11-C12-C13 -14°   0.6
3          C1-N2-C4-C5 -121°; N8-C9-O10-C11 -3°; C9-O10-C11-C12 80°; O10-C11-C12-C13 0°    1.8
4          C1-N2-C4-C5 122°; N8-C9-O10-C11 -6°; C9-O10-C11-C12 -78°; O10-C11-C12-C13 104°  1.8
5          C1-N2-C4-C5 113°; N8-C9-O10-C11 -1°; C9-O10-C11-C12 78°; O10-C11-C12-C13 6°     9.6

CN(C)c1ccn(C(=O)CCc2nnnn2[C@@H](Cl)CNO)c1:

conformer  shape                                                                                                                               ΔE (kJ/mol)
1          C1-N2-C4-C5 45°; C6-N7-C8-O9 -178°; N7-C8-C10-C11 171°; C8-C10-C11-C12 -68°; C10-C11-C12-N13 -15°; hydrogen bond O21-H···O9 1.86 Å  0.0
2          C1-N2-C4-C5 -176°; C6-N7-C8-O9 1°; N7-C8-C10-C11 -177°; C8-C10-C11-C12 66°; C10-C11-C12-N13 28°; hydrogen bond N20-H···O9 2.01 Å    12.4
3          C1-N2-C4-C5 -177°; C6-N7-C8-O9 2°; N7-C8-C10-C11 84°; C8-C10-C11-C12 159°; C10-C11-C12-N13 82°                                      15.3
4          C1-N2-C4-C5 45°; C6-N7-C8-O9 178°; N7-C8-C10-C11 -172°; C8-C10-C11-C12 68°; C10-C11-C12-N13 21°                                     22.6
5          C1-N2-C4-C5 43°; C6-N7-C8-O9 -1°; N7-C8-C10-C11 175°; C8-C10-C11-C12 -70°; C10-C11-C12-N13 -25°                                     23.4

CN(C)c1ccn(C=O)c1C(F)(F)F:

conformer  shape                                                   ΔE (kJ/mol)
1          C1-N2-C4-C5 117°; C6-N7-C8-O9 4°; N7-C10-C11-F12 166°   0.0
2          C1-N2-C4-C5 156°; C6-N7-C8-O9 10°; N7-C10-C11-F12 29°   8.1
3          C1-N2-C4-C5 8°; C6-N7-C8-O9 166°; N7-C10-C11-F12 -157°  10.3
4          C1-N2-C4-C5 112°; C6-N7-C8-O9 0°; N7-C10-C11-F12 59°    12.2